Calculated bond dissociation enthalpies of FC(F)(F)COCBr (isolated molecules, 298.15 K, ±1.9 kJ/mol):

bond	radicals formed	bond dissociation enthalpy (kJ/mol)
C-F	[F] + F[C](F)COCBr	530
C-C	F[C](F)F + [CH2]OCBr	398
C-O	[CH2]C(F)(F)F + [O]CBr	353
C-O	[O]CC(F)(F)F + [CH2]Br	363
C-Br	[CH2]OCC(F)(F)F + [Br]	289
C-H	FC(F)(F)[CH]OCBr + [H]	412
C-H	FC(F)(F)CO[CH]Br + [H]	408